# Tautomers, calculated (isolated molecules, 298.15 K, from a machine-learned potential, ±1.7 kJ/mol)

tautomer A: tautomer B, ΔH (A to B) (kJ/mol), ΔG (A to B) (kJ/mol), B at equilibrium (%)
- C#CCCCCC=CO: C#CCCCCCC=O, -31.1, -36.6, >99